Calculated bond dissociation enthalpies of Cc1cncs1 (isolated molecules, 298.15 K, ±1.8 kJ/mol)

bond  radicals formed                    bond dissociation enthalpy (kJ/mol)
C-C   methyl radical, [CH3] + [c]1cncs1  458.1
C-H   [CH2]c1cncs1 + hydrogen atom, [H]  369.1
C-H   Cc1[c]ncs1 + hydrogen atom, [H]    478.8
C-H   Cc1cn[c]s1 + hydrogen atom, [H]    464.5